# Calculated conformers of C[C@@H]1Cc2nc(NCC[C@H](NO)[C@H]3OCCS3)ncc2N1 (gas phase, atoms numbered as in the SMILES, hydrogens last, ±0.1 kcal/mol)

conformer: shape, relative energy (kcal/mol)
- 1: N5-C6-N7-C8 41°; C6-N7-C8-C9 72°; N7-C8-C9-C10 68°; C8-C9-C10-N11 -60°; C9-C10-N11-O12 -62°; hydrogen bond O12-H···N18 2.02 Å, 0.00
- 2: N5-C6-N7-C8 -145°; C6-N7-C8-C9 62°; N7-C8-C9-C10 61°; C8-C9-C10-N11 -85°; C9-C10-N11-O12 95°; hydrogen bond N7-H···O12 2.14 Å; hydrogen bond N11-H···O14 2.16 Å; hydrogen bond O12-H···N5 2.02 Å, 1.08
- 3: N5-C6-N7-C8 165°; C6-N7-C8-C9 174°; N7-C8-C9-C10 -66°; C8-C9-C10-N11 -68°; C9-C10-N11-O12 -68°, 2.69
- 4: N5-C6-N7-C8 -7°; C6-N7-C8-C9 102°; N7-C8-C9-C10 -62°; C8-C9-C10-N11 -61°; C9-C10-N11-O12 -46°; hydrogen bond N11-H···N5 2.15 Å, 2.98
- 5: N5-C6-N7-C8 -162°; C6-N7-C8-C9 66°; N7-C8-C9-C10 50°; C8-C9-C10-N11 176°; C9-C10-N11-O12 69°, 3.73